# Calculated isomers (isolated molecules, 298.15 K)

## C6H10O4 (±0.2 kcal/mol)

| isomer | ΔH relative to the lowest isomer listed (kcal/mol) |
| --- | --- |
| COC[C@@H]1C(=O)OC[C@H]1O | 0.0 |
| COC[C@@H]1C(=O)OC[C@@H]1O | 0.3 |

## C15H23BrF2O3 (±0.3 kcal/mol)

| isomer | ΔH relative to the lowest isomer listed (kcal/mol) |
| --- | --- |
| C=C(CO)[C@@H]1OC[C@@]2(CCO)C[C@](Br)(C(F)F)CC[C@@]12C | 0.0 |
| C=C(CO)[C@@H]1OC[C@@]2(CCO)C[C@@](Br)(C(F)F)CC[C@@]12C | 1.8 |
| C=C(CO)[C@@H]1OC[C@]2(CCO)C[C@@](Br)(C(F)F)CC[C@@]12C | 8.1 |
| C=C(CO)[C@@H]1OC[C@@]2(CCO)C[C@](Br)(C(F)F)CC[C@]12C | 9.9 |

## C13H15NO3S (±0.3 kcal/mol)

| isomer | ΔH relative to the lowest isomer listed (kcal/mol) |
| --- | --- |
| O=C(C1CC1)[C@@H]1C[C@H]1S(=O)(=O)Nc1ccccc1 | 0.0 |
| O=C(C1CC1)[C@@H]1C[C@@H]1S(=O)(=O)Nc1ccccc1 | 1.3 |

## C13H15F3S (±0.3 kcal/mol)

| isomer | ΔH relative to the lowest isomer listed (kcal/mol) |
| --- | --- |
| C[C@@H]1CCc2cccc(C(F)(F)F)c2[C@@H](S)C1 | 0.0 |
| C[C@@H]1CCc2cccc(C(F)(F)F)c2[C@H](S)C1 | 2.1 |

## C7H13Cl (±0.18 kcal/mol)

| isomer | ΔH relative to the lowest isomer listed (kcal/mol) |
| --- | --- |
| C[C@@H]1CC[C@H](CCl)C1 | 0.0 |
| C[C@@H]1CC[C@@H](CCl)C1 | 0.0 |

## C13H26NO2PS (±0.8 kcal/mol)

| isomer | ΔH relative to the lowest isomer listed (kcal/mol) |
| --- | --- |
| CP(C)[C@@H]1CC[C@@H](OC[C@H]2NCCC[C@H]2S)CO1 | 0.0 |
| CC[C@@H]1[C@@H]([C@H](CO)SC)C[C@@]2(P(C)C)ONC[C@@H]12 | 21.0 |